# Proton affinity by substituent, computed (gas phase, 298.15 K, machine-learned potential, ±2 kJ/mol)

substituent      molecule                        product                             proton affinity (kJ/mol)
cyano            N#CC1CCN(C(F)(F)F)C(=O)C1       N#CC1CCN(C(F)(F)F)C(=[OH+])C1       833.1
trifluoromethyl  O=C1CC(C(F)(F)F)CCN1C(F)(F)F    [OH+]=C1CC(C(F)(F)F)CCN1C(F)(F)F    838.3
bromo            O=C1CC(Br)CCN1C(F)(F)F          [OH+]=C1CC(Br)CCN1C(F)(F)F          850.2
mercapto         O=C1CC(S)CCN1C(F)(F)F           [OH+]=C1CC(S)CCN1C(F)(F)F           856.7
H                O=C1CCCCN1C(F)(F)F              [OH+]=C1CCCCN1C(F)(F)F              863.8
formyl           O=CC1CCN(C(F)(F)F)C(=O)C1       O=CC1CCN(C(F)(F)F)C(=[OH+])C1       864.2
carboxy          O=C(O)C1CCN(C(F)(F)F)C(=O)C1    O=C(O)C1CCN(C(F)(F)F)C(=[OH+])C1    864.3
tert-butyl       CC(C)(C)C1CCN(C(F)(F)F)C(=O)C1  CC(C)(C)C1CCN(C(F)(F)F)C(=[OH+])C1  875.9